**Calculated vibrations (gas phase, harmonic)**

O=C(O[C@H]1CS[C@@H]2CC[C@H]2C1)c1cnccn1, C12H14N2O2S

Harmonic vibrations (cm^-1): 24, 36, 50, 71, 131, 158, 174, 200, 232, 282, 298, 324, 353, 362, 397, 434, 443, 458, 484, 525, 609, 623, 734, 739, 746, 776, 789, 823, 859, 871, 884, 894, 898, 947, 979, 980, 988, 1002, 1007, 1034, 1046, 1070, 1088, 1112, 1147, 1150, 1162, 1174, 1196, 1201, 1216, 1239, 1251, 1258, 1267, 1279, 1293, 1309, 1319, 1335, 1339, 1384, 1391, 1428, 1443, 1468, 1490, 1501, 1505, 1508, 1582, 1622, 1770, 3019, 3033, 3041, 3045, 3066, 3076, 3081, 3098, 3126, 3130, 3145, 3180, 3196, 3212
Zero-point energy: 156.7 kcal/mol
Entropy at 298.15 K (vibrations below 60 cm^-1 counted as 60): 507.2 J/(mol K)
Rotational constants (GHz): 1.301, 0.177, 0.165

O=C(O[C@H]1CS[C@@H]2CC[C@@H]2C1)c1cnccn1, C12H14N2O2S

Harmonic vibrations (cm^-1): 24, 35, 51, 71, 106, 159, 161, 184, 237, 270, 291, 324, 343, 385, 397, 432, 440, 460, 518, 597, 622, 678, 702, 739, 748, 763, 782, 788, 846, 882, 884, 899, 901, 940, 950, 979, 989, 993, 1001, 1031, 1034, 1070, 1079, 1083, 1112, 1168, 1173, 1182, 1195, 1201, 1209, 1236, 1247, 1261, 1267, 1278, 1294, 1318, 1321, 1327, 1344, 1380, 1390, 1416, 1443, 1473, 1483, 1494, 1501, 1505, 1582, 1622, 1769, 3026, 3044, 3054, 3065, 3079, 3084, 3085, 3098, 3123, 3124, 3140, 3180, 3196, 3211
Zero-point energy: 156.6 kcal/mol
Entropy at 298.15 K (vibrations below 60 cm^-1 counted as 60): 509.1 J/(mol K)
Rotational constants (GHz): 1.353, 0.181, 0.169

O=C(O[C@H]1CS[C@H]2CCCC[C@H]2C1)c1cccnc1, C15H19NO2S

Harmonic vibrations (cm^-1): 27, 29, 52, 68, 108, 146, 164, 167, 184, 237, 264, 293, 311, 330, 349, 375, 389, 396, 430, 443, 458, 484, 518, 561, 610, 626, 714, 716, 747, 752, 775, 819, 838, 842, 856, 870, 876, 907, 924, 940, 966, 988, 994, 1001, 1008, 1015, 1036, 1043, 1057, 1062, 1084, 1109, 1118, 1126, 1144, 1152, 1164, 1182, 1220, 1227, 1243, 1268, 1269, 1273, 1290, 1298, 1308, 1310, 1331, 1357, 1359, 1369, 1373, 1385, 1386, 1397, 1403, 1412, 1458, 1477, 1487, 1490, 1496, 1505, 1511, 1512, 1621, 1641, 1776, 3019, 3019, 3027, 3032, 3039, 3040, 3046, 3053, 3070, 3077, 3083, 3087, 3092, 3101, 3118, 3178, 3197, 3205, 3221
Zero-point energy: 201.6 kcal/mol
Entropy at 298.15 K (vibrations below 60 cm^-1 counted as 60): 541.4 J/(mol K)
Rotational constants (GHz): 0.769, 0.152, 0.146

O=C(O[C@H]1CS[C@H]2CCCC[C@@H]2C1)c1cccnc1, C15H19NO2S

Harmonic vibrations (cm^-1): 25, 28, 39, 68, 96, 123, 158, 173, 203, 246, 267, 294, 314, 334, 337, 375, 395, 401, 429, 431, 466, 493, 494, 532, 625, 677, 715, 716, 742, 756, 759, 816, 837, 846, 860, 875, 883, 889, 916, 947, 960, 979, 988, 995, 1016, 1024, 1044, 1045, 1057, 1069, 1078, 1116, 1121, 1127, 1149, 1153, 1159, 1180, 1217, 1226, 1239, 1246, 1270, 1279, 1296, 1308, 1314, 1323, 1339, 1360, 1367, 1372, 1378, 1383, 1390, 1392, 1402, 1404, 1452, 1464, 1480, 1490, 1492, 1496, 1507, 1515, 1622, 1641, 1772, 2994, 3005, 3019, 3021, 3025, 3027, 3031, 3044, 3064, 3075, 3078, 3079, 3080, 3085, 3124, 3176, 3201, 3203, 3216
Zero-point energy: 201.3 kcal/mol
Entropy at 298.15 K (vibrations below 60 cm^-1 counted as 60): 541.7 J/(mol K)
Rotational constants (GHz): 0.639, 0.188, 0.169

O=C(O[C@H]1CSC[C@H]2NCNCC[C@H]21)[C@H]1CCON1, C12H21N3O3S

Harmonic vibrations (cm^-1): 42, 57, 68, 82, 87, 101, 126, 150, 186, 218, 237, 268, 291, 299, 311, 326, 357, 378, 416, 429, 484, 517, 546, 571, 605, 621, 651, 692, 698, 712, 740, 775, 803, 818, 825, 842, 852, 872, 878, 907, 916, 956, 962, 964, 982, 999, 1014, 1044, 1046, 1061, 1067, 1070, 1088, 1098, 1121, 1126, 1162, 1177, 1198, 1227, 1236, 1236, 1251, 1258, 1265, 1280, 1290, 1296, 1300, 1324, 1324, 1330, 1354, 1360, 1361, 1376, 1379, 1383, 1391, 1404, 1414, 1424, 1457, 1464, 1478, 1481, 1485, 1494, 1498, 1503, 1519, 1554, 1792, 2945, 2961, 3001, 3030, 3034, 3038, 3044, 3049, 3068, 3076, 3088, 3094, 3095, 3098, 3098, 3115, 3128, 3154, 3380, 3506, 3512
Zero-point energy: 216.7 kcal/mol
Entropy at 298.15 K (vibrations below 60 cm^-1 counted as 60): 551.3 J/(mol K)
Rotational constants (GHz): 0.496, 0.320, 0.250

O=C(O[C@H]1Cc2c[nH]cc2CCO1)[C@H]1CC[C@H]2SCC[C@H]2N1, C16H22N2O3S

Harmonic vibrations (cm^-1): 15, 26, 28, 51, 57, 85, 104, 125, 183, 185, 205, 217, 227, 260, 284, 303, 311, 351, 370, 395, 414, 449, 451, 477, 479, 505, 544, 579, 595, 602, 636, 654, 674, 682, 706, 726, 761, 774, 783, 794, 807, 832, 841, 865, 879, 906, 913, 951, 956, 971, 985, 998, 1014, 1016, 1024, 1046, 1060, 1074, 1082, 1098, 1114, 1122, 1134, 1162, 1168, 1186, 1196, 1206, 1212, 1219, 1229, 1237, 1254, 1263, 1276, 1299, 1307, 1314, 1324, 1326, 1334, 1353, 1362, 1371, 1379, 1386, 1388, 1398, 1404, 1410, 1433, 1434, 1470, 1471, 1478, 1484, 1484, 1490, 1499, 1502, 1503, 1578, 1635, 1800, 2902, 2943, 3028, 3037, 3044, 3049, 3054, 3056, 3062, 3064, 3079, 3088, 3098, 3103, 3110, 3116, 3124, 3128, 3258, 3261, 3539, 3700
Zero-point energy: 234.2 kcal/mol
Entropy at 298.15 K (vibrations below 60 cm^-1 counted as 60): 599.5 J/(mol K)
Rotational constants (GHz): 0.537, 0.123, 0.110